# Bonds broken and formed (calculated, isolated molecules, 298.15 K, bond dissociation enthalpies in kJ/mol, from a machine-learned potential, ±2 kJ/mol)

CC(Cl)CCCN + Br → NCCBr + CC(C)Cl: ΔH 14 kJ/mol
  broken: C-C in CC(Cl)CCCN 376, Br-H in Br 365
  formed: C-Br in NCCBr 302, C-H in CC(C)Cl 425

CCC(Cl)C(F)(F)F + BrBr → CC(Br)C(Cl)C(F)(F)F + Br: ΔH -36 kJ/mol
  broken: C-H in CCC(Cl)C(F)(F)F 413, Br-Br in BrBr 192
  formed: C-Br in CC(Br)C(Cl)C(F)(F)F 276, H-Br in Br 365